Computed conformers of Cl[C@H]1NC[C@@H](CCCc2cncs2)C[C@H]1Br (gas phase, atoms numbered as in the SMILES, hydrogens last, ±0.1 kcal/mol):

conformer: shape | relative energy (kcal/mol)
1: C4-C5-C6-C7 -176°; C5-C6-C7-C8 175°; C6-C7-C8-C9 178°; C7-C8-C9-C10 113°; Cl1 on C2 axial; C6 on C5 equatorial; Br16 on C15 equatorial | 0.00
2: C4-C5-C6-C7 -57°; C5-C6-C7-C8 -58°; C6-C7-C8-C9 -178°; C7-C8-C9-C10 -116°; Cl1 on C2 axial; C6 on C5 equatorial; Br16 on C15 equatorial | 0.27
3: C4-C5-C6-C7 -66°; C5-C6-C7-C8 -79°; C6-C7-C8-C9 67°; C7-C8-C9-C10 -118°; Cl1 on C2 axial; C6 on C5 equatorial; Br16 on C15 equatorial | 0.28
4: C4-C5-C6-C7 -174°; C5-C6-C7-C8 176°; C6-C7-C8-C9 -63°; C7-C8-C9-C10 -70°; Cl1 on C2 axial; C6 on C5 equatorial; Br16 on C15 equatorial | 0.44
5: C4-C5-C6-C7 65°; C5-C6-C7-C8 -179°; C6-C7-C8-C9 -63°; C7-C8-C9-C10 -73°; Cl1 on C2 axial; C6 on C5 equatorial; Br16 on C15 equatorial | 1.44